Calculated geometry and vibrations of ClCC/N=C\c1cccs1, C7H8ClNS (gas phase, Å, at the energy minimum)

18
ClCC/N=C\c1cccs1 C7H8ClNS
C -0.9771 -0.0128 -1.3786
Cl -1.8448 -1.5433 -3.4341
H -1.3846 -0.7660 -0.6982
C 2.0859 -0.1512 2.8546
H 0.4988 -1.3714 0.1961
H 2.7354 -0.2078 3.7115
S 1.3336 1.3183 2.4421
C -1.8293 0.0492 -2.6279
N -0.9845 1.3002 -0.7676
C -0.3067 1.5150 0.2925
C 0.8699 -0.7181 0.9659
H -0.3616 2.5287 0.6854
H 2.1212 -2.1628 2.0690
H 0.0382 -0.3195 -1.6463
H -1.4320 0.7703 -3.3346
C 1.7512 -1.1531 1.9845
H -2.8560 0.3056 -2.3884
C 0.5426 0.6186 1.0742

Vibrational wavenumbers, cm⁻¹: 16, 75, 95, 156, 190, 204, 265, 348, 439, 510, 529, 591, 618, 724, 759, 780, 796, 845, 847, 878, 924, 937, 1009, 1053, 1068, 1096, 1117, 1141, 1180, 1271, 1280, 1317, 1382, 1389, 1442, 1460, 1486, 1500, 1558, 1673, 3008, 3060, 3101, 3104, 3170, 3223, 3255, 3263
Zero-point energy: 86.0 kcal/mol
Entropy at 298.15 K (vibrations below 60 cm^-1 counted as 60): 417.0 J/(mol K)
Rotational constants (GHz): 2.664, 0.378, 0.332